Electron affinities of radicals, calculated (gas phase, 298.15 K, ±0.4 kcal/mol):

radical	anion	electron affinity (kcal/mol)
Cc1ncc([S])cn1	Cc1ncc([S-])cn1	63.7
[O]C(=O)CN1CC1	O=C([O-])CN1CC1	80.3
O=C(O)[CH]N1CC1	O=C(O)[CH-]N1CC1	32.6